Reaction energies (calculated, gas phase, 298.15 K, ±0.5 kcal/mol)

| reaction | type | heat of reaction (kcal/mol) | ΔG (kcal/mol) |
| --- | --- | --- | --- |
| CC(=O)CO[N+](=O)[O-] + CO ⇌ COC(C)(O)CO[N+](=O)[O-] | addition of methanol to the carbonyl group | -10.7 | 2.7 |
| CC(=O)CO[N+](=O)[O-] + [H][H] ⇌ CC(O)CO[N+](=O)[O-] | hydrogenation of the C=O bond | -17.1 | -8.2 |
| C#CC1=CCCC1 + [H][H] ⇌ C#CC1CCCC1 | hydrogenation of the C=C bond | -23.0 | -14.5 |
| C#CC1=CCCC1 + O ⇌ C#CC1(O)CCCC1 | addition of water to the C=C bond | -5.3 | 5.8 |